# Calculated reaction enthalpies from bond strengths (gas phase, 298.15 K, bond dissociation enthalpies in kJ/mol, machine-learned potential, ±1.9 kJ/mol)

ON=CCC1CC1 + Br → ON=CBr + CC1CC1
Broken: C-C in ON=CCC1CC1 394.1, Br-H in Br 364.7
Formed: C-Br in ON=CBr 314.8, C-H in CC1CC1 412.2
ΔH = 758.8 - 727.0 = 31.8 kJ/mol

ON=CCC1CO1 + Cl → ClC1CO1 + CC=NO
Broken: C-C in ON=CCC1CO1 340.6, Cl-H in Cl 431.1
Formed: C-Cl in ClC1CO1 373.3, C-H in CC=NO 367.5
ΔH = 771.7 - 740.8 = 30.9 kJ/mol